## Reaction energies, calculated (gas phase, 298.15 K, from a machine-learned potential, ±0.7 kcal/mol)

reaction: type, ΔH (kcal/mol)
- CC(C)(C)c1c(C(N)=O)ccc([N+](=O)[O-])c1O + O -> CC(C)(C)c1c(O)cccc1C(N)=O + O[N+](=O)[O-]: reverse of the nitration of the aromatic ring with nitric acid, 33.1
- CC(C)(C)c1c(O)cc(Cl)cc1C(N)=O + Cl -> CC(C)(C)c1c(O)cccc1C(N)=O + ClCl: reverse of the chlorination of the aromatic ring, 29.0
- CC + Nc1ccc2cccc(OC=O)c2c1 -> CC(=O)Oc1cccc2ccc(N)cc12 + C: reverse of the exchange of groups with methane, -10.2
- CC(=O)O + Nc1ccc2cccc(O)c2c1 -> CC(=O)Oc1cccc2ccc(N)cc12 + O: reverse of the hydrolysis of the C(=O)-O bond, 2.1
- Fc1onc(C(F)F)c1Cl + Cl -> Fc1cc(C(F)F)no1 + ClCl: reverse of the chlorination of the aromatic ring, 21.1
- Cc1cc(F)on1 + FCF -> Fc1cc(C(F)F)no1 + C: reverse of the exchange of groups with methane, -1.2
- CC(CCl)CSC(=O)CS(C)=O -> C=C(C)CSC(=O)CS(C)=O + Cl: reverse of the addition of hydrogen chloride to the C=C bond, 12.5
- CC(CBr)CSC(=O)CS(C)=O -> C=C(C)CSC(=O)CS(C)=O + Br: reverse of the addition of hydrogen bromide to the C=C bond, 15.8
- Clc1nn[nH]c1-c1ccncc1 + Cl -> c1cc(-c2cnn[nH]2)ccn1 + ClCl: reverse of the chlorination of the aromatic ring, 26.1
- O=[N+]([O-])c1cnccc1-c1cnn[nH]1 + O -> c1cc(-c2cnn[nH]2)ccn1 + O[N+](=O)[O-]: reverse of the nitration of the aromatic ring with nitric acid, 24.7
- CC + O=CN1CCCC1=O -> CC(=O)N1CCCC1=O + C: reverse of the exchange of groups with methane, -8.5
- O=C(CCl)N1CCCC1=O + Cl -> CC(=O)N1CCCC1=O + ClCl: reverse of the chlorination of a saturated carbon, 23.5